Fish of single atoms of Li, Li14, computed:

Start (Å):
Li (3.02, 0.80, 0.07); Li (1.68, 1.45, 0.01); Li (0.32, 2.13, -0.01); Li (-1.00, 1.40, -0.07); Li (-2.20, 0.42, -0.09); Li (-3.35, -0.70, 0.01); Li (-4.51, -1.56, 0.02); Li (-4.54, 0.05, 0.00); Li (-4.65, 1.68, -0.10); Li (-3.44, 0.67, 0.03); Li (-0.96, -1.47, -0.04); Li (0.19, -2.11, -0.02); Li (1.68, -1.48, 0.08); Li (3.12, -0.66, -0.01)

Relaxed: Li14
Energy released: 937 kcal/mol, ±2%

Heated to 2200 K, 1.5 ps at each temperature: Li12 and 2 Li


Pair of linked rings of single atoms of B and N, B12N12:

Start (Å):
B 3.24 -0.04 -0.08
B 2.59 1.59 0.01
B 1.44 2.71 0.07
B -0.02 3.09 0.11
B -1.66 2.78 0.07
B -2.74 1.58 -0.09
B -2.86 0.03 0.05
B -2.70 -1.63 0.02
B -1.66 -2.77 -0.10
B 0.04 -3.10 -0.04
B 1.51 -2.67 0.02
B 2.71 -1.50 0.09
N 6.57 0.03 0.03
N 6.01 -0.01 1.50
N 4.74 0.01 2.60
N 3.36 0.03 3.05
N 1.60 0.07 2.83
N 0.56 0.03 1.71
N 0.30 0.10 -0.10
N 0.51 0.03 -1.48
N 1.57 0.06 -2.72
N 3.33 -0.01 -3.00
N 4.81 0.06 -2.81
N 5.87 -0.06 -1.61

Relaxed: B12N6 and 3 N2 (nitrogen)
Energy released: 43.5 eV, ±2%

Relaxed positions (Å):
B (3.78, -0.18, -1.04); B (2.32, 0.32, -1.04); B (1.03, -0.53, -0.65); B (-0.67, -0.25, -1.00); B (-1.93, 0.53, 0.12); B (-2.76, 1.76, 0.57); B (-3.61, 0.66, 1.18); B (-2.88, -0.68, 0.97); B (-1.52, -1.12, 0.24); B (-0.15, -1.74, -0.21); B (1.35, -2.20, -0.26); B (2.57, -1.27, -0.55); N (7.29, 0.69, 1.02); N (7.90, 0.15, 1.76); N (4.70, 0.02, 3.46); N (3.79, -0.16, 4.05); N (0.09, 0.45, 3.32); N (0.95, 0.67, 2.68); N (-1.03, 0.26, -2.33); N (-0.16, 0.45, -3.18); N (0.58, 0.67, -4.01); N (6.48, 1.49, -2.08); N (5.80, 0.69, -1.67); N (5.18, -0.28, -1.20)

Heated to 2200 K, 1.5 ps at each temperature: B12N4 and 4 N2


Pair of linked rings of single atoms of O, O24:

Start (Å):
O (2.28, 0.04, -0.05); O (1.97, 1.10, -0.00); O (1.18, 1.93, 0.00); O (0.00, 2.18, -0.02); O (-1.14, 2.08, 0.00); O (-1.89, 1.07, -0.08); O (-2.22, -0.03, 0.05); O (-1.92, -1.10, 0.02); O (-1.11, -1.98, 0.04); O (0.02, -2.21, 0.09); O (1.13, -1.82, -0.07); O (1.91, -1.13, -0.04); O (4.63, -0.08, -0.01); O (4.03, -0.01, 1.29); O (3.42, 0.02, 1.90); O (2.35, -0.01, 2.16); O (1.23, -0.02, 2.05); O (0.27, -0.13, 1.08); O (0.12, -0.03, -0.07); O (0.36, 0.01, -1.11); O (1.23, 0.00, -1.94); O (2.37, 0.02, -2.25); O (3.32, -0.05, -1.80); O (4.16, 0.01, -1.19)

Relaxed: 4 O3 and 6 O2 (oxygen)
Energy released: 2914 kcal/mol, ±2%

Heated to 2200 K, 1.5 ps at each temperature: 2 O3, 8 O2 and 2 O


Wheel of single atoms of O and Si, Si22O5:

Start (Å):
Si (5.45, -0.05, 0.02); Si (5.00, 1.90, -0.06); Si (4.16, 3.37, 0.01); Si (2.73, 4.91, 0.11); Si (0.92, 5.24, 0.08); Si (-0.88, 5.29, -0.02); Si (-2.61, 4.74, 0.00); Si (-4.05, 3.33, -0.10); Si (-5.03, 1.80, -0.01); Si (-5.42, 0.01, -0.02); Si (-5.06, -1.92, -0.00); Si (-4.14, -3.37, -0.00); Si (-2.80, -4.78, 0.04); Si (-0.79, -5.36, 0.09); Si (0.93, -5.31, 0.09); Si (2.78, -4.88, 0.05); Si (4.09, -3.41, -0.11); Si (5.05, -1.80, 0.05); O (-3.66, 0.05, 0.06); O (-1.77, -0.03, -0.04); O (-0.01, 0.06, 0.09); O (1.89, -0.03, 0.04); O (3.72, 0.00, -0.01); Si (0.02, -3.70, -0.10); Si (0.06, -1.89, 0.00); Si (0.04, 1.78, -0.06); Si (-0.04, 3.74, 0.03)

Relaxed: Si22O5
Energy released: 1775 kcal/mol, ±2%

Relaxed positions (Å):
Si (2.91, 1.42, 1.26); Si (3.53, 1.00, -1.06); Si (2.87, 3.15, -0.58); Si (3.60, 3.62, 1.70); Si (1.51, 4.37, 0.80); Si (-0.37, 5.28, -0.36); Si (-1.68, 4.06, 1.19); Si (-2.53, 2.72, 2.68); Si (-1.43, 1.68, 0.90); Si (-2.20, -0.96, -0.30); Si (-3.27, -2.21, 1.31); Si (-2.64, -3.91, -0.17); Si (-3.17, -5.83, -1.20); Si (-0.97, -5.38, -0.86); Si (1.33, -5.35, -0.53); Si (1.72, -3.29, -1.50); Si (-0.04, -3.43, 0.14); Si (0.21, 0.10, 1.35); O (-2.30, 0.67, -0.15); O (0.55, -0.56, -2.54); O (0.28, 1.95, -1.82); O (0.75, -0.28, -0.26); O (1.60, 0.64, 1.98); Si (-0.85, -1.98, 1.75); Si (-0.12, -1.41, -1.27); Si (1.29, 0.67, -1.68); Si (0.03, 2.98, -0.53)